A distorted molecule, calculated positions (Å) and forces (eV/Å, ±0.009). Atoms in the order of the SMILES, hydrogens last

## O=[N+]([O-])[C@@H]1N[C@H]1B(O)O

Energy above the relaxed shape: 4.217 eV

14
positions, forces
O 0.647 -2.600 -0.308 -0.872 -4.863 -1.709
N 1.342 -1.761 0.045 4.615 10.043 2.088
O 2.636 -1.413 0.055 -3.005 -3.541 -0.751
C 0.647 -0.424 0.556 -0.120 -2.060 -2.305
N -0.658 -0.744 0.828 -1.903 -1.673 6.082
C -0.767 -0.103 -0.328 2.848 5.946 -0.562
B -0.852 1.622 -0.411 -0.850 -9.531 1.781
O -0.434 2.259 -1.371 2.166 3.966 -8.235
O -1.260 2.068 0.676 -1.418 1.010 9.082
H 1.420 0.150 1.066 -0.820 0.148 0.091
H -0.804 -1.750 0.909 -0.374 0.460 -0.187
H -0.662 -0.527 -1.210 0.257 -2.931 -4.041
H -0.416 1.914 -2.308 0.102 0.473 2.163
H -1.181 1.350 1.502 -0.623 2.552 -3.496